Enthalpies of isomers of C10H14O, calculated (gas phase, 298.15 K, ±0.9 kJ/mol):

isomer	ΔH relative to the lowest isomer listed (kJ/mol)
O=C[C@H]1C=CCC[C@@H]1C1CC1	0.0
O=C[C@H]1C=CCC[C@H]1C1CC1	2.8